Bond dissociation enthalpy by substituent, calculated (gas phase, 298.15 K, ±2 kJ/mol)

| substituent | molecule | product | bond dissociation enthalpy (kJ/mol) |
| --- | --- | --- | --- |
| methyl | CCNCN(C)C | CC[N]CN(C)C + [H] | 395.0 |
| vinyl | C=CCNCN(C)C | C=CC[N]CN(C)C + [H] | 398.0 |
| cyclopropyl | CN(C)CNCC1CC1 | CN(C)C[N]CC1CC1 + [H] | 398.4 |
| methylthio | CSCNCN(C)C | CSC[N]CN(C)C + [H] | 402.4 |
| trifluoromethyl | CN(C)CNCC(F)(F)F | CN(C)C[N]CC(F)(F)F + [H] | 403.0 |
| carboxy | CN(C)CNCC(=O)O | CN(C)C[N]CC(=O)O + [H] | 404.9 |
| methoxy | COCNCN(C)C | COC[N]CN(C)C + [H] | 405.9 |
| cyano | CN(C)CNCC#N | CN(C)C[N]CC#N + [H] | 406.2 |
| ethynyl | C#CCNCN(C)C | C#CC[N]CN(C)C + [H] | 408.1 |
| formyl | CN(C)CNCC=O | CN(C)C[N]CC=O + [H] | 409.8 |
| acetoxy | CC(=O)OCNCN(C)C | CC(=O)OC[N]CN(C)C + [H] | 417.0 |
| nitro | CN(C)CNC[N+](=O)[O-] | CN(C)C[N]C[N+](=O)[O-] + [H] | 428.6 |

| substituent | molecule | product | bond dissociation enthalpy (kJ/mol) |
| --- | --- | --- | --- |
| H | C#CCC(=O)CC=O | C#CCC(=O)[CH]C=O + [H] | 378.3 |
| hydroxy | C#CCC(=O)CC(=O)O | C#CCC(=O)[CH]C(=O)O + [H] | 386.3 |
| 4-chlorophenyl | C#CCC(=O)CC(=O)c1ccc(Cl)cc1 | C#CCC(=O)[CH]C(=O)c1ccc(Cl)cc1 + [H] | 388.7 |
| fluoromethyl | C#CCC(=O)CC(=O)CF | C#CCC(=O)[CH]C(=O)CF + [H] | 389.2 |
| acetyl | C#CCC(=O)CC(=O)C(C)=O | C#CCC(=O)[CH]C(=O)C(C)=O + [H] | 389.6 |
| 2-hydroxyethyl | C#CCC(=O)CC(=O)CCO | C#CCC(=O)[CH]C(=O)CCO + [H] | 389.8 |
| methoxy | C#CCC(=O)CC(=O)OC | C#CCC(=O)[CH]C(=O)OC + [H] | 393.4 |